Reaction enthalpies from bond strengths, computed (isolated molecules, 298.15 K, bond dissociation enthalpies in kJ/mol, ±2 kJ/mol)

C#CCC(C=O)CCOC + ClCl → COCCCl + C#CCC(Cl)C=O; broken C-C in C#CCC(C=O)CCOC 342.0, Cl-Cl in ClCl 242.0; formed C-Cl in COCCCl 354.7, C-Cl in C#CCC(Cl)C=O 307.8; ΔH 584.0 - 662.5 = -78.5 kJ/mol

Cc1ccc(C2COC(=O)C2)cc1 + Cl → O=C1CC(c2ccc(Cl)cc2)CO1 + C; broken C-C in Cc1ccc(C2COC(=O)C2)cc1 434.2, Cl-H in Cl 431.1; formed C-Cl in O=C1CC(c2ccc(Cl)cc2)CO1 405.8, C-H in C 438.0; ΔH 865.3 - 843.8 = 21.5 kJ/mol

O=C(S)CC(=O)CCl + CCl → C + O=C(S)CC(=O)C(Cl)Cl; broken H-C in O=C(S)CC(=O)CCl 377.5, C-Cl in CCl 349.7; formed H-C in C 438.0, C-Cl in O=C(S)CC(=O)C(Cl)Cl 286.3; ΔH 727.2 - 724.3 = 2.9 kJ/mol